Calculated conformers (gas phase, atoms numbered as in the SMILES, hydrogens last, from a machine-learned potential, ±0.4 kJ/mol):

O=C(N[C@@H]1CCCCS1)N[C@]12CCCOCN[C@@H]1CCC2:

conformer	shape	relative energy (kJ/mol)
1	O1-C2-N3-C4 16°; C2-N3-C4-C5 -153°; O1-C2-N10-C11 13°; C2-N10-C11-C12 180°; N3 on C4 axial; hydrogen bond N10-H···O15 1.97 Å	0.0
2	O1-C2-N3-C4 11°; C2-N3-C4-C5 -80°; O1-C2-N10-C11 12°; C2-N10-C11-C12 -64°; N3 on C4 axial	2.9
3	O1-C2-N3-C4 -10°; C2-N3-C4-C5 -75°; O1-C2-N10-C11 -14°; C2-N10-C11-C12 -54°; hydrogen bond N10-H···N17 2.24 Å	11.9
4	O1-C2-N3-C4 21°; C2-N3-C4-C5 -149°; O1-C2-N10-C11 -150°; C2-N10-C11-C12 -78°; N3 on C4 axial	12.4
5	O1-C2-N3-C4 -9°; C2-N3-C4-C5 -76°; O1-C2-N10-C11 -11°; C2-N10-C11-C12 -55°; hydrogen bond N10-H···N17 2.24 Å	15.8

CSc1onc(NN)c1OC=O:

conformer	shape	relative energy (kJ/mol)
1	C1-S2-C3-O4 10°; N5-C6-N7-N8 -8°; C6-N7-N8-H17 83°; C6-C9-O10-C11 -52°; C9-O10-C11-O12 3°; hydrogen bond N7-H···O12 2.13 Å	0.0
2	C1-S2-C3-O4 -75°; N5-C6-N7-N8 -15°; C6-N7-N8-H17 84°; C6-C9-O10-C11 114°; C9-O10-C11-O12 -1°	2.3
3	C1-S2-C3-O4 -5°; N5-C6-N7-N8 135°; C6-N7-N8-H17 91°; C6-C9-O10-C11 88°; C9-O10-C11-O12 -5°	14.8

CN(Cc1ccc(Cl)cc1)N=O:

conformer	shape	relative energy (kJ/mol)
1	C1-N2-C3-C4 63°; N2-C3-C4-C5 -129°; C1-N2-N11-O12 3°	0.0
2	C1-N2-C3-C4 75°; N2-C3-C4-C5 57°; C1-N2-N11-O12 -176°	1.2
3	C1-N2-C3-C4 77°; N2-C3-C4-C5 73°; C1-N2-N11-O12 -174°	1.2
4	C1-N2-C3-C4 -153°; N2-C3-C4-C5 70°; C1-N2-N11-O12 7°	16.9